**Bond dissociation enthalpy by substituent (computed, gas phase, 298.15 K, from a machine-learned potential, ±0.5 kcal/mol)**

{"substituent": "4-(trifluoromethyl)phenyl", "molecule": "CC(C)COC(=N)Cc1ccc(C(F)(F)F)cc1", "product": "CC(C)[CH]OC(=N)Cc1ccc(C(F)(F)F)cc1 + [H]", "bond_dissociation_enthalpy_kcal_per_mol": 98.5}
{"substituent": "ethynyl", "molecule": "C#CCC(=N)OCC(C)C", "product": "C#CCC(=N)O[CH]C(C)C + [H]", "bond_dissociation_enthalpy_kcal_per_mol": 98.4}
{"substituent": "methylsulfinyl", "molecule": "CC(C)COC(=N)CS(C)=O", "product": "CC(C)[CH]OC(=N)CS(C)=O + [H]", "bond_dissociation_enthalpy_kcal_per_mol": 98.2}
{"substituent": "H", "molecule": "CC(=N)OCC(C)C", "product": "CC(=N)O[CH]C(C)C + [H]", "bond_dissociation_enthalpy_kcal_per_mol": 98.2}
{"substituent": "2-thienyl", "molecule": "CC(C)COC(=N)Cc1cccs1", "product": "CC(C)[CH]OC(=N)Cc1cccs1 + [H]", "bond_dissociation_enthalpy_kcal_per_mol": 98.4}
{"substituent": "carboxy", "molecule": "CC(C)COC(=N)CC(=O)O", "product": "CC(C)[CH]OC(=N)CC(=O)O + [H]", "bond_dissociation_enthalpy_kcal_per_mol": 98.3}

{"substituent": "vinyl", "molecule": "C=CCC(=O)C(=O)CC#N", "product": "[CH2]C=C + N#CCC(=O)[C]=O", "bond_dissociation_enthalpy_kcal_per_mol": 69.6}
{"substituent": "benzyl", "molecule": "N#CCC(=O)C(=O)CCc1ccccc1", "product": "N#CCC(=O)[C]=O + [CH2]Cc1ccccc1", "bond_dissociation_enthalpy_kcal_per_mol": 86.6}
{"substituent": "H", "molecule": "CC(=O)C(=O)CC#N", "product": "[CH3] + N#CCC(=O)[C]=O", "bond_dissociation_enthalpy_kcal_per_mol": 85.8}
{"substituent": "trifluoromethyl", "molecule": "N#CCC(=O)C(=O)CC(F)(F)F", "product": "N#CCC(=O)[C]=O + [CH2]C(F)(F)F", "bond_dissociation_enthalpy_kcal_per_mol": 82.8}
{"substituent": "chloromethyl", "molecule": "N#CCC(=O)C(=O)CCCl", "product": "N#CCC(=O)[C]=O + [CH2]CCl", "bond_dissociation_enthalpy_kcal_per_mol": 83.4}
{"substituent": "difluoromethyl", "molecule": "N#CCC(=O)C(=O)CC(F)F", "product": "N#CCC(=O)[C]=O + [CH2]C(F)F", "bond_dissociation_enthalpy_kcal_per_mol": 84.2}
{"substituent": "4-methoxyphenyl", "molecule": "COc1ccc(CC(=O)C(=O)CC#N)cc1", "product": "[CH2]c1ccc(OC)cc1 + N#CCC(=O)[C]=O", "bond_dissociation_enthalpy_kcal_per_mol": 73.1}

{"substituent": "H", "molecule": "CCC(=O)OC", "product": "C[CH]C(=O)OC + [H]", "bond_dissociation_enthalpy_kcal_per_mol": 93.6}
{"substituent": "amino", "molecule": "CCC(=O)OCN", "product": "C[CH]C(=O)OCN + [H]", "bond_dissociation_enthalpy_kcal_per_mol": 93.6}
{"substituent": "dimethylamino", "molecule": "CCC(=O)OCN(C)C", "product": "C[CH]C(=O)OCN(C)C + [H]", "bond_dissociation_enthalpy_kcal_per_mol": 93.6}
{"substituent": "carbamoyl", "molecule": "CCC(=O)OCC(N)=O", "product": "C[CH]C(=O)OCC(N)=O + [H]", "bond_dissociation_enthalpy_kcal_per_mol": 93.8}
{"substituent": "cyano", "molecule": "CCC(=O)OCC#N", "product": "C[CH]C(=O)OCC#N + [H]", "bond_dissociation_enthalpy_kcal_per_mol": 93.4}
{"substituent": "nitro", "molecule": "CCC(=O)OC[N+](=O)[O-]", "product": "C[CH]C(=O)OC[N+](=O)[O-] + [H]", "bond_dissociation_enthalpy_kcal_per_mol": 93.5}
{"substituent": "hydroxymethyl", "molecule": "CCC(=O)OCCO", "product": "C[CH]C(=O)OCCO + [H]", "bond_dissociation_enthalpy_kcal_per_mol": 93.4}
{"substituent": "phenyl", "molecule": "CCC(=O)OCc1ccccc1", "product": "C[CH]C(=O)OCc1ccccc1 + [H]", "bond_dissociation_enthalpy_kcal_per_mol": 93.7}
{"substituent": "mercapto", "molecule": "CCC(=O)OCS", "product": "C[CH]C(=O)OCS + [H]", "bond_dissociation_enthalpy_kcal_per_mol": 93.5}
{"substituent": "formyl", "molecule": "CCC(=O)OCC=O", "product": "C[CH]C(=O)OCC=O + [H]", "bond_dissociation_enthalpy_kcal_per_mol": 93.8}
{"substituent": "isopropyl", "molecule": "CCC(=O)OCC(C)C", "product": "C[CH]C(=O)OCC(C)C + [H]", "bond_dissociation_enthalpy_kcal_per_mol": 93.6}
{"substituent": "ethynyl", "molecule": "C#CCOC(=O)CC", "product": "C#CCOC(=O)[CH]C + [H]", "bond_dissociation_enthalpy_kcal_per_mol": 93.6}
{"substituent": "cyclopropyl", "molecule": "CCC(=O)OCC1CC1", "product": "C[CH]C(=O)OCC1CC1 + [H]", "bond_dissociation_enthalpy_kcal_per_mol": 93.7}
{"substituent": "trifluoromethyl", "molecule": "CCC(=O)OCC(F)(F)F", "product": "C[CH]C(=O)OCC(F)(F)F + [H]", "bond_dissociation_enthalpy_kcal_per_mol": 93.8}
{"substituent": "methylsulfonyl", "molecule": "CCC(=O)OCS(C)(=O)=O", "product": "C[CH]C(=O)OCS(C)(=O)=O + [H]", "bond_dissociation_enthalpy_kcal_per_mol": 93.4}
{"substituent": "chloro", "molecule": "CCC(=O)OCCl", "product": "C[CH]C(=O)OCCl + [H]", "bond_dissociation_enthalpy_kcal_per_mol": 94.2}
{"substituent": "bromo", "molecule": "CCC(=O)OCBr", "product": "C[CH]C(=O)OCBr + [H]", "bond_dissociation_enthalpy_kcal_per_mol": 93.5}
{"substituent": "acetyl", "molecule": "CCC(=O)OCC(C)=O", "product": "C[CH]C(=O)OCC(C)=O + [H]", "bond_dissociation_enthalpy_kcal_per_mol": 93.8}
{"substituent": "chloromethyl", "molecule": "CCC(=O)OCCCl", "product": "C[CH]C(=O)OCCCl + [H]", "bond_dissociation_enthalpy_kcal_per_mol": 93.6}
{"substituent": "fluoro", "molecule": "CCC(=O)OCF", "product": "C[CH]C(=O)OCF + [H]", "bond_dissociation_enthalpy_kcal_per_mol": 93.5}